A distorted molecule: calculated positions (Å), relaxed positions (Å), forces (kJ/mol/Å, ±0.9) and work on the way back, half of force times distance (kJ/mol); atoms in the order of the SMILES, hydrogens last

CC(C)(C)[C@H](O)CC(=O)C[N+](=O)[O-]

atom x y z x0 y0 z0 Fx Fy Fz work
C1 1.665 0.535 -2.471 1.615 0.529 -2.473 -272.1 17.2 69.8 6.7
C2 1.181 -0.123 -1.192 1.164 -0.141 -1.174 -18.1 -52.0 123.6 1.7
C3 2.387 -0.232 -0.145 2.332 -0.166 -0.190 -162.8 284.4 -192.1 18.2
C4 0.763 -1.529 -1.549 0.717 -1.568 -1.489 -139.1 -188.0 323.1 16.6
C5 -0.059 0.707 -0.573 -0.016 0.665 -0.613 313.2 -215.4 -114.5 13.5
O6 0.519 1.985 -0.363 0.433 1.989 -0.363 -376.0 133.8 99.5 16.4
C7 -0.618 0.015 0.680 -0.618 0.076 0.656 -3.2 571.8 -233.0 20.2
C8 -1.783 0.846 1.096 -1.805 0.858 1.140 -52.5 38.1 191.9 5.0
O9 -2.190 1.894 0.632 -2.216 1.867 0.615 59.3 -62.2 -37.9 0.4
C10 -2.487 0.377 2.375 -2.536 0.394 2.401 -189.0 39.4 -119.2 3.4
N11 -2.102 -1.001 2.727 -2.155 -0.985 2.798 147.3 219.5 343.9 10.1
O12 -2.757 -1.868 2.255 -2.747 -1.901 2.246 -47.2 -204.1 -89.9 3.5
O13 -1.213 -1.085 3.631 -1.250 -1.109 3.607 -122.9 -42.9 -185.7 5.0
H14 1.936 1.515 -2.268 1.946 1.548 -2.291 72.9 179.1 30.0 3.0
H15 0.835 0.606 -3.197 0.799 0.558 -3.197 41.2 -30.9 10.2 0.0
H16 2.465 0.005 -2.835 2.438 -0.033 -2.915 174.6 -117.3 -112.2 4.4
H17 2.635 0.840 0.028 2.630 0.843 0.084 9.0 -79.5 46.2 1.2
H18 3.221 -0.666 -0.629 3.187 -0.666 -0.648 76.5 -70.3 -36.1 -1.0
H19 2.107 -0.741 0.735 2.085 -0.715 0.720 -17.2 -54.1 96.3 -1.2
H20 -0.161 -1.573 -2.129 -0.167 -1.573 -2.128 16.3 3.4 -24.1 -0.1
H21 0.444 -2.159 -0.460 0.495 -2.138 -0.587 111.3 143.8 -304.4 23.7
H22 1.575 -2.066 -2.046 1.513 -2.093 -2.017 -24.5 -7.2 14.8 1.1
H23 -0.811 0.701 -1.344 -0.796 0.683 -1.383 -44.1 34.3 -36.3 0.1
H24 -0.342 2.538 -0.178 -0.355 2.518 -0.205 253.7 -97.3 -38.9 -0.2
H25 0.143 0.005 1.362 0.118 0.061 1.465 160.2 17.4 225.9 10.1
H26 -0.910 -0.914 0.544 -0.940 -0.958 0.507 -139.2 -433.0 -99.3 13.5
H27 -2.294 1.075 3.182 -2.272 1.053 3.223 25.3 -21.9 9.2 0.7
H28 -3.606 0.365 2.148 -3.604 0.401 2.213 147.1 -6.4 39.2 1.3

Sum of the work: 177.3 kJ/mol. Energy above the relaxed shape: 185.1 kJ/mol